Enthalpies of homolysis (computed, gas phase, 298.15 K, some bonds left out, machine-learned potential, ±2 kJ/mol)

O=C(O)C(=O)CCCO:

{"bond": "C-O", "radicals_formed": "O=[C]C(=O)CCCO + [OH]", "enthalpy_of_homolysis_kj_per_mol": 454}
{"bond": "C-C", "radicals_formed": "O=[C]O + O=[C]CCCO", "enthalpy_of_homolysis_kj_per_mol": 344}
{"bond": "C-C", "radicals_formed": "O=[C]C(=O)O + [CH2]CCO", "enthalpy_of_homolysis_kj_per_mol": 377}
{"bond": "C-C", "radicals_formed": "[CH2]C(=O)C(=O)O + [CH2]CO", "enthalpy_of_homolysis_kj_per_mol": 353}
{"bond": "C-C", "radicals_formed": "[CH2]CC(=O)C(=O)O + [CH2]O", "enthalpy_of_homolysis_kj_per_mol": 368}
{"bond": "C-O", "radicals_formed": "[CH2]CCC(=O)C(=O)O + [OH]", "enthalpy_of_homolysis_kj_per_mol": 401}
{"bond": "C-H", "radicals_formed": "O=C(O)C(=O)[CH]CCO + [H]", "enthalpy_of_homolysis_kj_per_mol": 381}
{"bond": "C-H", "radicals_formed": "O=C(O)C(=O)C[CH]CO + [H]", "enthalpy_of_homolysis_kj_per_mol": 423}
{"bond": "C-H", "radicals_formed": "O=C(O)C(=O)CC[CH]O + [H]", "enthalpy_of_homolysis_kj_per_mol": 400}
{"bond": "O-H", "radicals_formed": "[O]CCCC(=O)C(=O)O + [H]", "enthalpy_of_homolysis_kj_per_mol": 446}

O=C(O)C(=O)CCO:

{"bond": "C-O", "radicals_formed": "O=[C]C(=O)CCO + [OH]", "enthalpy_of_homolysis_kj_per_mol": 449}
{"bond": "C-C", "radicals_formed": "O=[C]O + O=[C]CCO", "enthalpy_of_homolysis_kj_per_mol": 339}
{"bond": "C-C", "radicals_formed": "O=[C]C(=O)O + [CH2]CO", "enthalpy_of_homolysis_kj_per_mol": 373}
{"bond": "C-C", "radicals_formed": "[CH2]C(=O)C(=O)O + [CH2]O", "enthalpy_of_homolysis_kj_per_mol": 337}
{"bond": "C-O", "radicals_formed": "[CH2]CC(=O)C(=O)O + [OH]", "enthalpy_of_homolysis_kj_per_mol": 397}
{"bond": "C-H", "radicals_formed": "O=C(O)C(=O)[CH]CO + [H]", "enthalpy_of_homolysis_kj_per_mol": 383}
{"bond": "C-H", "radicals_formed": "O=C(O)C(=O)C[CH]O + [H]", "enthalpy_of_homolysis_kj_per_mol": 387}
{"bond": "O-H", "radicals_formed": "[O]CCC(=O)C(=O)O + [H]", "enthalpy_of_homolysis_kj_per_mol": 449}